Conformers of O[C@@H](CC(F)F)[C@H](O)c1ccncc1, computed (isolated molecules, atoms numbered as in the SMILES, hydrogens last, machine-learned potential, ±0.1 kcal/mol)

conformer: shape, energy above the lowest (kcal/mol)
1: H15-O1-C2-C3 51°; O1-C2-C3-C4 -74°; C2-C3-C4-F5 -60°; O1-C2-C7-O8 -60°; C2-C7-O8-H21 50°; hydrogen bond O8-H···O1 2.23 Å, 0.00
2: H15-O1-C2-C3 -177°; O1-C2-C3-C4 -162°; C2-C3-C4-F5 56°; O1-C2-C7-O8 55°; C2-C7-O8-H21 -177°, 2.01
3: H15-O1-C2-C3 62°; O1-C2-C3-C4 -78°; C2-C3-C4-F5 -64°; O1-C2-C7-O8 53°; C2-C7-O8-H21 -38°; hydrogen bond O8-H···O1 2.09 Å, 2.19
4: H15-O1-C2-C3 173°; O1-C2-C3-C4 50°; C2-C3-C4-F5 -174°; O1-C2-C7-O8 178°; C2-C7-O8-H21 172°, 2.24
5: H15-O1-C2-C3 -58°; O1-C2-C3-C4 66°; C2-C3-C4-F5 -58°; O1-C2-C7-O8 -64°; C2-C7-O8-H21 157°, 2.70